Torsional energies of N#CCC(=O)Br (calculated, gas phase, the rest relaxed at each angle, atoms numbered as in the SMILES, hydrogens last, machine-learned potential, ±0.004 eV)

C2-C3-C4-O5 angle (degrees)	torsional energy (eV)
-150	0.045
-120	0.030
-90	0.059
-60	0.083
-30	0.035
0	0.000
30	0.035
60	0.083
90	0.059
120	0.030
150	0.045
180	0.070